**Computed conformers of C#C[C@@H]1[C@@H]2SCO[C@H]2C[C@H](/C=N/O)N1[C@@H](Nc1nnno1)OC (isolated molecules, atoms numbered as in the SMILES, hydrogens last, machine-learned potential, ±0.1 kcal/mol)**

conformer: shape, energy above the lowest (kcal/mol)
1: C9-C10-C11-N12 120°; C11-N12-O13-H34 178°; C10-N14-C15-N16 126°; N14-C15-N16-C17 -68°; C15-N16-C17-N18 -170°; C2 on C3 axial; S5 on C4 equatorial; O7 on C8 equatorial; C11 on C10 axial; C15 on N14 equatorial, 0.00
2: C9-C10-C11-N12 12°; C11-N12-O13-H34 -180°; C10-N14-C15-N16 -64°; N14-C15-N16-C17 -61°; C15-N16-C17-N18 156°; C2 on C3 axial; S5 on C4 equatorial; O7 on C8 equatorial; C11 on C10 axial; C15 on N14 axial, 1.51
3: C9-C10-C11-N12 117°; C11-N12-O13-H34 179°; C10-N14-C15-N16 -71°; N14-C15-N16-C17 -64°; C15-N16-C17-N18 154°, 5.49
4: C9-C10-C11-N12 117°; C11-N12-O13-H34 -175°; C10-N14-C15-N16 64°; N14-C15-N16-C17 -148°; C15-N16-C17-N18 16°, 5.72
5: C9-C10-C11-N12 117°; C11-N12-O13-H34 -179°; C10-N14-C15-N16 -179°; N14-C15-N16-C17 50°; C15-N16-C17-N18 -28°; C2 on C3 axial; S5 on C4 equatorial; O7 on C8 equatorial; C11 on C10 axial; C15 on N14 axial, 8.48